Reaction thermochemistry, calculated (gas phase, 298.15 K, ±3 kJ/mol)

reaction,type,heat of reaction (kJ/mol),ΔG (kJ/mol),log10 K
Cc1ncc(C(N)=O)s1 + chlorine (ClCl) ⇌ Cc1nc(Cl)c(C(N)=O)s1 + hydrogen chloride (Cl),chlorination of the aromatic ring,-122,-119,20.8
Cc1ncc(C(N)=O)s1 + nitric acid (O[N+](=O)[O-]) ⇌ Cc1nc([N+](=O)[O-])c(C(N)=O)s1 + water (O),nitration of the aromatic ring with nitric acid,-106,-97,17.1
Cc1ncc(CC2CCCC(NO)CC2)c(C(F)F)n1 + chlorine (ClCl) ⇌ Cc1ncc(CC2(Cl)CCCC(NO)CC2)c(C(F)F)n1 + hydrogen chloride (Cl),chlorination of a saturated carbon,-131,-126,22.0
Cc1ncc(CC2CCCC(NO)CC2)c(C(F)F)n1 + methane (C) ⇌ CC1CCCC(NO)CC1 + Cc1ncc(C)c(C(F)F)n1,exchange of groups with methane,10,-6,1.0
Cc1ncc(CSC2CCC3CSCC32)c(CN)c1O + nitric acid (O[N+](=O)[O-]) ⇌ Cc1nc([N+](=O)[O-])c(CSC2CCC3CSCC32)c(CN)c1O + water (O),nitration of the aromatic ring with nitric acid,-102,-99,17.4
Cc1ncc(CSC2CCC3CSCC32)c(CN)c1O + chlorine (ClCl) ⇌ Cc1ncc(CSC2C(Cl)CC3CSCC32)c(CN)c1O + hydrogen chloride (Cl),chlorination of a saturated carbon,-111,-108,19.0
Cc1ncc(F)cc1N + chlorine (ClCl) ⇌ Nc1cc(F)cnc1CCl + hydrogen chloride (Cl),chlorination of a saturated carbon,-118,-115,20.1
Cc1ncc(F)cc1N + nitric acid (O[N+](=O)[O-]) ⇌ Cc1nc([N+](=O)[O-])c(F)cc1N + water (O),nitration of the aromatic ring with nitric acid,-103,-98,17.2
Cc1ncc(N(C)C)nn1 + chlorine (ClCl) ⇌ Cc1nnc(N(C)C)c(Cl)n1 + hydrogen chloride (Cl),chlorination of the aromatic ring,-119,-113,19.8
Cc1ncc(N(C)C)nn1 + chlorine (ClCl) ⇌ CN(C)c1cnc(CCl)nn1 + hydrogen chloride (Cl),chlorination of a saturated carbon,-107,-104,18.2
Cc1nccc(F)c1C(F)(OCNO)c1cccc(C#N)c1 + nitric acid (O[N+](=O)[O-]) ⇌ Cc1nccc(F)c1C(F)(OCNO)c1cccc(C#N)c1[N+](=O)[O-] + water (O),nitration of the aromatic ring with nitric acid,-84,-76,13.3
Cc1nccc(F)c1C(F)(OCNO)c1cccc(C#N)c1 + chlorine (ClCl) ⇌ Cc1nccc(F)c1C(F)(OC(Cl)NO)c1cccc(C#N)c1 + hydrogen chloride (Cl),chlorination of a saturated carbon,-121,-118,20.6
Cc1nccc(NO)n1 + chlorine (ClCl) ⇌ Cc1nc(Cl)cc(NO)n1 + hydrogen chloride (Cl),chlorination of the aromatic ring,-130,-128,22.4
Cc1nccc(NO)n1 + chlorine (ClCl) ⇌ ONc1ccnc(CCl)n1 + hydrogen chloride (Cl),chlorination of a saturated carbon,-106,-102,17.8
Cc1nccc(OC(F)(F)F)c1C(F)(F)F + chlorine (ClCl) ⇌ Cc1ncc(Cl)c(OC(F)(F)F)c1C(F)(F)F + hydrogen chloride (Cl),chlorination of the aromatic ring,-104,-101,17.6
Cc1nccc(OC(F)(F)F)c1C(F)(F)F + nitric acid (O[N+](=O)[O-]) ⇌ Cc1ncc([N+](=O)[O-])c(OC(F)(F)F)c1C(F)(F)F + water (O),nitration of the aromatic ring with nitric acid,-82,-76,13.4
Cc1nccn1C(C)C + chlorine (ClCl) ⇌ Cc1nccn1C(C)(C)Cl + hydrogen chloride (Cl),chlorination of a saturated carbon,-118,-111,19.4
Cc1nccn1C(C)C + chlorine (ClCl) ⇌ Cc1ncc(Cl)n1C(C)C + hydrogen chloride (Cl),chlorination of the aromatic ring,-107,-105,18.3
Cc1nccn1C(C)C12OCC1CCCCS2 + chlorine (ClCl) ⇌ Cc1nccn1C(CCl)C12OCC1CCCCS2 + hydrogen chloride (Cl),chlorination of a saturated carbon,-108,-106,18.6
Cc1nccn1C(C)C12OCC1CCCCS2 + chlorine (ClCl) ⇌ Cc1nc(Cl)cn1C(C)C12OCC1CCCCS2 + hydrogen chloride (Cl),chlorination of the aromatic ring,-116,-115,20.1
Cc1nccnc1C(=O)C(F)(F)F + methane (C) ⇌ Cc1nccnc1C + O=CC(F)(F)F,exchange of groups with methane,22,9,-1.6
Cc1nccnc1C(=O)C(F)(F)F + nitric acid (O[N+](=O)[O-]) ⇌ Cc1nc([N+](=O)[O-])cnc1C(=O)C(F)(F)F + water (O),nitration of the aromatic ring with nitric acid,-103,-97,17.0
Cc1nccnc1NN + nitric acid (O[N+](=O)[O-]) ⇌ Cc1nc([N+](=O)[O-])cnc1NN + water (O),nitration of the aromatic ring with nitric acid,-120,-116,20.3
Cc1nccnc1NN + chlorine (ClCl) ⇌ NNc1nccnc1CCl + hydrogen chloride (Cl),chlorination of a saturated carbon,-113,-111,19.4